Calculated conformers (isolated molecules, atoms numbered as in the SMILES, hydrogens last, from a machine-learned potential, ±0.1 kcal/mol)

**C1CC[C@@H]2NCc3nnsc3[C@@H]2CC1**

conformer	shape	energy above the lowest (kcal/mol)
1	differs in other angles	0.00
2	differs in other angles	1.17
3	differs in other angles	2.26
4	differs in other angles	3.09
5	differs in other angles	4.46

**C1CC[C@@H]2NCc3nnsc3[C@H]2CC1**

conformer	shape	energy above the lowest (kcal/mol)
1	differs in other angles	0.00
2	differs in other angles	0.12
3	differs in other angles	2.92
4	differs in other angles	4.22

**Nc1nccc2c(/C=N/O)cnnc12**

conformer	shape	energy above the lowest (kcal/mol)
1	H15-N1-C2-N3 8°; C6-C7-C8-N9 -2°; C8-N9-O10-H20 180°	0.00
2	H15-N1-C2-N3 -8°; C6-C7-C8-N9 179°; C8-N9-O10-H20 180°	0.60

**CC(=O)CCCC[Si](C)(C)C**

conformer	shape	energy above the lowest (kcal/mol)
1	C1-C2-C4-C5 169°; C2-C4-C5-C6 -72°; C4-C5-C6-C7 179°; C5-C6-C7-Si8 178°; C6-C7-Si8-C9 -61°	0.00
2	C1-C2-C4-C5 -180°; C2-C4-C5-C6 -180°; C4-C5-C6-C7 180°; C5-C6-C7-Si8 -180°; C6-C7-Si8-C9 -60°	0.28
3	C1-C2-C4-C5 169°; C2-C4-C5-C6 -73°; C4-C5-C6-C7 178°; C5-C6-C7-Si8 -68°; C6-C7-Si8-C9 80°	0.31
4	C1-C2-C4-C5 168°; C2-C4-C5-C6 -67°; C4-C5-C6-C7 -62°; C5-C6-C7-Si8 -176°; C6-C7-Si8-C9 -179°	0.54
5	C1-C2-C4-C5 178°; C2-C4-C5-C6 -177°; C4-C5-C6-C7 -64°; C5-C6-C7-Si8 -175°; C6-C7-Si8-C9 -59°	0.71

**c1cc2cnnc(OC3NCCN3)c2c2nocc12**

conformer	shape	energy above the lowest (kcal/mol)
1	N6-C7-O8-C9 4°; C7-O8-C9-N10 -176°	0.00
2	N6-C7-O8-C9 -10°; C7-O8-C9-N10 -173°	0.05
3	N6-C7-O8-C9 6°; C7-O8-C9-N10 -70°	0.35
4	N6-C7-O8-C9 -1°; C7-O8-C9-N10 -71°	2.05

**OCc1csc(Br)n1**

conformer	shape	energy above the lowest (kcal/mol)
1	H9-O1-C2-C3 -51°; O1-C2-C3-C4 -126°	0.00
2	H9-O1-C2-C3 180°; O1-C2-C3-C4 0°	0.55